# Enthalpies of isomers (calculated, gas phase, 298.15 K)

## C7H12N2 (±1.7 kJ/mol)

{"isomer": "C#CCC(=N)CN(C)C", "relative_enthalpy_kj_per_mol": 261.1}
{"isomer": "CCC/C=C/CC=[N+]=[N-]", "relative_enthalpy_kj_per_mol": 233.8}
{"isomer": "C=CC/C=C/C=N/CN", "relative_enthalpy_kj_per_mol": 178.2}
{"isomer": "NC[C@H]1C=C[C@H](N)C=C1", "relative_enthalpy_kj_per_mol": 111.7}
{"isomer": "N#CC[C@@H]1CC[C@H]1CN", "relative_enthalpy_kj_per_mol": 103.8}
{"isomer": "C=C(C)C[C@@H](N)CC#N", "relative_enthalpy_kj_per_mol": 73.7}
{"isomer": "CC[C@@]1(C#N)CCNC1", "relative_enthalpy_kj_per_mol": 54.5}
{"isomer": "Cc1nccn1C(C)C", "relative_enthalpy_kj_per_mol": 0.0}

## C6H10O4 (±0.8 kJ/mol)

{"isomer": "O=C(/C=C\\C(O)O)CCO", "relative_enthalpy_kj_per_mol": 4.7}
{"isomer": "O=C(/C=C/C(O)O)CCO", "relative_enthalpy_kj_per_mol": 0.0}

## C15H28ClN3O (±1.3 kJ/mol)

{"isomer": "CCO[C@@H]1CC[C@@H]2C[C@@H]3N[C@H](NN)CC[C@@H]3[C@@H](Cl)[C@@H]2C1", "relative_enthalpy_kj_per_mol": 57.9}
{"isomer": "CCO[C@@H]1CC[C@@H]2C[C@@H]3N[C@@H](NN)CC[C@H]3[C@H](Cl)[C@H]2C1", "relative_enthalpy_kj_per_mol": 22.9}
{"isomer": "CCO[C@@H]1CC[C@@H]2C[C@@H]3N[C@@H](NN)CC[C@H]3[C@@H](Cl)[C@H]2C1", "relative_enthalpy_kj_per_mol": 17.7}
{"isomer": "CCO[C@@H]1CC[C@@H]2C[C@@H]3N[C@H](NN)CC[C@H]3[C@@H](Cl)[C@H]2C1", "relative_enthalpy_kj_per_mol": 0.0}

## C11H19NO (±1 kJ/mol)

{"isomer": "CC(=O)C[C@@H]1C=CCC[C@@H]1N(C)C", "relative_enthalpy_kj_per_mol": 7.5}
{"isomer": "CC(=O)C[C@@H]1C=CCC[C@H]1N(C)C", "relative_enthalpy_kj_per_mol": 0.0}

## C15H25N3 (±1.2 kJ/mol)

{"isomer": "Cc1n[nH]c(CCC[C@@H]2CCC[C@H]3[C@@H](C)[C@@H]3C2)n1", "relative_enthalpy_kj_per_mol": 38.3}
{"isomer": "Cc1n[nH]c(CCC[C@@H]2CCC[C@@H]3[C@H](C)[C@H]3C2)n1", "relative_enthalpy_kj_per_mol": 37.4}
{"isomer": "Cc1n[nH]c(CCC[C@@H]2CCC[C@@H]3[C@@H](C)[C@H]3C2)n1", "relative_enthalpy_kj_per_mol": 36.7}
{"isomer": "Cc1n[nH]c(CCC[C@@H]2CCC[C@H]3[C@@H](C)[C@H]3C2)n1", "relative_enthalpy_kj_per_mol": 0.0}

## C7H9NS (±1.7 kJ/mol)

{"isomer": "C#C[C@@H](C=C)S/C=C\\N", "relative_enthalpy_kj_per_mol": 300.9}
{"isomer": "Nc1cscc1C1CC1", "relative_enthalpy_kj_per_mol": 108.4}
{"isomer": "C=Cc1nc(CC)cs1", "relative_enthalpy_kj_per_mol": 53.7}
{"isomer": "CCc1ccnc(S)c1", "relative_enthalpy_kj_per_mol": 8.2}
{"isomer": "c1nsc2c1CCCC2", "relative_enthalpy_kj_per_mol": 5.2}
{"isomer": "c1snc2c1CCCC2", "relative_enthalpy_kj_per_mol": 0.0}

## C7H8FN3O5 (±1.1 kJ/mol)

{"isomer": "COC(=O)[C@@H](OC(=O)c1cnno1)[C@@H](N)F", "relative_enthalpy_kj_per_mol": 4.8}
{"isomer": "COC(=O)[C@@H](OC(=O)c1cnno1)[C@H](N)F", "relative_enthalpy_kj_per_mol": 0.0}

## C7H13NO2 (±1.9 kJ/mol)

{"isomer": "C/N=C(\\CCO)C[C@@H]1CO1", "relative_enthalpy_kj_per_mol": 271.1}
{"isomer": "CCOC(=O)[C@@H](N)C1CC1", "relative_enthalpy_kj_per_mol": 147.1}
{"isomer": "CC[C@@H](NC1CC1)C(=O)O", "relative_enthalpy_kj_per_mol": 132.8}
{"isomer": "CC(=O)[C@@H]1CCC[C@H](N)O1", "relative_enthalpy_kj_per_mol": 84.5}
{"isomer": "CCCNC(=O)CC(C)=O", "relative_enthalpy_kj_per_mol": 34.6}
{"isomer": "N[C@H]1CC[C@H](C(=O)O)CC1", "relative_enthalpy_kj_per_mol": 0.0}